**Bond dissociation enthalpy by substituent (calculated, isolated molecules, 298.15 K, ±0.6 kcal/mol)**

substituent	molecule	product	bond dissociation enthalpy (kcal/mol)
H	COCOc1ccccc1	CO[CH]Oc1ccccc1 + [H]	97.5
dihydroxyboryl	OB(O)COCOc1ccccc1	OB(O)CO[CH]Oc1ccccc1 + [H]	97.6
carboxymethyl	O=C(O)CCOCOc1ccccc1	O=C(O)CCO[CH]Oc1ccccc1 + [H]	98.0
mercapto	SCOCOc1ccccc1	SCO[CH]Oc1ccccc1 + [H]	98.1
methoxycarbonyl	COC(=O)COCOc1ccccc1	COC(=O)CO[CH]Oc1ccccc1 + [H]	98.8
chloro	ClCOCOc1ccccc1	ClCO[CH]Oc1ccccc1 + [H]	99.0
phenoxy	c1ccc(OCOCOc2ccccc2)cc1	[CH](OCOc1ccccc1)Oc1ccccc1 + [H]	99.1